**Computed conformers (isolated molecules, atoms numbered as in the SMILES, hydrogens last, ±0.1 kcal/mol)**

C=C/C=C(\CC#N)C(=O)C#N:

conformer	shape	ΔE (kcal/mol)
1	C1-C2-C3-C4 -178°; C3-C4-C5-C6 -65°; C3-C4-C8-O9 -180°	0.00
2	C1-C2-C3-C4 38°; C3-C4-C5-C6 -94°; C3-C4-C8-O9 -179°	2.67
3	C1-C2-C3-C4 -180°; C3-C4-C5-C6 -69°; C3-C4-C8-O9 -1°	3.58
4	C1-C2-C3-C4 -49°; C3-C4-C5-C6 -117°; C3-C4-C8-O9 11°	8.00

C=C/C=C(\CC#N)C(=O)C(C)(C)C:

conformer	shape	ΔE (kcal/mol)
1	C1-C2-C3-C4 179°; C3-C4-C5-C6 72°; C3-C4-C8-O9 178°; C4-C8-C10-C11 -61°	0.00
2	C1-C2-C3-C4 43°; C3-C4-C5-C6 -99°; C3-C4-C8-O9 -155°; C4-C8-C10-C11 -81°	2.36
3	C1-C2-C3-C4 43°; C3-C4-C5-C6 -103°; C3-C4-C8-O9 -127°; C4-C8-C10-C11 56°	3.07

C=C/C=C(/CC#N)C(=O)C(C)=O:

conformer	shape	ΔE (kcal/mol)
1	C1-C2-C3-C4 180°; C3-C4-C5-C6 -133°; C3-C4-C8-O9 23°; C4-C8-C10-C11 -145°	0.00
2	C1-C2-C3-C4 -180°; C3-C4-C5-C6 15°; C3-C4-C8-O9 -27°; C4-C8-C10-C11 162°	0.98
3	C1-C2-C3-C4 49°; C3-C4-C5-C6 1°; C3-C4-C8-O9 -147°; C4-C8-C10-C11 -150°	2.14
4	C1-C2-C3-C4 178°; C3-C4-C5-C6 -121°; C3-C4-C8-O9 -145°; C4-C8-C10-C11 -162°	2.55

C=C/C=C(/CC#N)C(=O)CC#N:

conformer	shape	ΔE (kcal/mol)
1	C1-C2-C3-C4 -180°; C3-C4-C5-C6 126°; C3-C4-C8-O9 -26°; C4-C8-C10-C11 -53°	0.00
2	C1-C2-C3-C4 -175°; C3-C4-C5-C6 -113°; C3-C4-C8-O9 -157°; C4-C8-C10-C11 -102°	1.74
3	C1-C2-C3-C4 -176°; C3-C4-C5-C6 2°; C3-C4-C8-O9 -122°; C4-C8-C10-C11 62°	1.86
4	C1-C2-C3-C4 -52°; C3-C4-C5-C6 -2°; C3-C4-C8-O9 148°; C4-C8-C10-C11 -28°	2.23
5	C1-C2-C3-C4 -180°; C3-C4-C5-C6 -120°; C3-C4-C8-O9 -150°; C4-C8-C10-C11 37°	2.25